Calculated positions (Å), relaxed molecules. Atoms in the order of the SMILES, hydrogens last

13
C5H7F
F -1.94 -0.41 -2.54
C -1.42 -0.10 -1.34
C -0.15 0.26 -1.21
C 0.47 0.59 0.10
C -0.04 0.00 1.38
C 1.28 -0.45 0.82
H -2.14 -0.18 -0.54
H 0.46 0.32 -2.10
H 0.85 1.60 0.17
H -0.04 0.62 2.25
H -0.86 -0.71 1.32
H 1.32 -1.43 0.37
H 2.18 -0.13 1.32

Bonds of each atom but hydrogen, with their lengths:
F1: C2 1.34
C2: F1 1.34, C3 1.33, H7 1.08
C3: C2 1.33, C4 1.49, H8 1.08
C4: C3 1.49, C5 1.50, C6 1.50, H9 1.08
C5: C4 1.50, C6 1.50, H10 1.07, H11 1.09
C6: C4 1.50, C5 1.50, H12 1.08, H13 1.08

Double bond: C2=C3

SMILES: F/C=C/C1CC1

25
C11H12O2
C 1.79 -0.39 2.35
C 0.40 -0.35 1.78
C -0.66 -0.53 2.59
C -2.07 -0.61 2.18
O -2.52 -0.60 1.06
O -2.87 -0.73 3.27
C 0.31 -0.07 0.33
C 1.01 -0.86 -0.59
C 0.96 -0.58 -1.95
C 0.25 0.52 -2.43
C 0.23 0.84 -3.90
C -0.42 1.32 -1.51
C -0.40 1.03 -0.16
H 2.38 -1.15 1.84
H 1.78 -0.61 3.41
H 2.29 0.56 2.18
H -0.49 -0.68 3.65
H -3.77 -0.79 2.93
H 1.56 -1.72 -0.24
H 1.49 -1.22 -2.64
H 0.86 1.71 -4.11
H -0.78 1.08 -4.23
H 0.60 0.01 -4.49
H -0.98 2.18 -1.86
H -0.94 1.66 0.54

Bonds of each atom but hydrogen, with their lengths:
C1: C2 1.50, H14 1.09, H15 1.08, H16 1.09
C2: C1 1.50, C3 1.35, C7 1.48
C3: C2 1.35, C4 1.47, H17 1.08
C4: C3 1.47, O5 1.21, O6 1.36
O5: C4 1.21
O6: C4 1.36, H18 0.96
C7: C2 1.48, C8 1.40, C13 1.40
C8: C7 1.40, C9 1.39, H19 1.08
C9: C8 1.39, C10 1.39, H20 1.08
C10: C9 1.39, C11 1.50, C12 1.39
C11: C10 1.50, H21 1.09, H22 1.09, H23 1.08
C12: C10 1.39, C13 1.38, H24 1.08
C13: C7 1.40, C12 1.38, H25 1.09

Double bonds: C2=C3, C4=O5
Aromatic bonds: C7:C8, C7:C13, C8:C9, C9:C10, C10:C12, C12:C13

SMILES: C/C(=C/C(=O)O)c1ccc(C)cc1

28
C9H17NSi
C -1.39 1.42 2.89
Si -1.58 0.40 1.33
C -2.80 1.22 0.19
C -2.15 -1.32 1.77
N -0.09 0.23 0.45
C 1.02 0.74 0.82
C 2.30 0.64 0.11
C 2.54 0.00 -1.05
C 1.60 -0.74 -1.89
C 1.80 -0.68 -3.39
C 2.15 -1.93 -2.66
H -1.04 2.43 2.67
H -0.68 0.96 3.59
H -2.35 1.50 3.40
H -2.90 0.65 -0.74
H -2.46 2.22 -0.08
H -3.78 1.30 0.65
H -2.25 -1.94 0.87
H -3.12 -1.30 2.27
H -1.44 -1.81 2.44
H 1.10 1.33 1.75
H 3.13 1.14 0.59
H 3.56 0.04 -1.43
H 0.59 -0.81 -1.53
H 2.62 -0.07 -3.76
H 0.91 -0.67 -4.00
H 3.19 -2.17 -2.52
H 1.50 -2.78 -2.76

Bonds of each atom but hydrogen, with their lengths:
C1: Si2 1.87, H12 1.09, H13 1.10, H14 1.09
Si2: C1 1.87, C3 1.86, C4 1.86, N5 1.74
C3: Si2 1.86, H15 1.10, H16 1.09, H17 1.09
C4: Si2 1.86, H18 1.10, H19 1.09, H20 1.09
N5: Si2 1.74, C6 1.28
C6: N5 1.28, C7 1.47, H21 1.10
C7: C6 1.47, C8 1.35, H22 1.08
C8: C7 1.35, C9 1.46, H23 1.09
C9: C8 1.46, C10 1.51, C11 1.52, H24 1.07
C10: C9 1.51, C11 1.49, H25 1.09, H26 1.08
C11: C9 1.52, C10 1.49, H27 1.08, H28 1.07

Double bonds: N5=C6, C7=C8

SMILES: C[Si](C)(C)/N=C/C=C\C1CC1

14
C3H7NO2S
N -0.62 -1.53 0.03
C 0.19 -0.44 0.52
O -0.42 0.37 1.51
S 1.63 -1.23 1.31
C 0.64 0.42 -0.66
C -0.48 1.16 -1.34
O -1.63 1.19 -0.95
H -0.92 -2.09 0.82
H -1.44 -1.16 -0.42
H -1.19 0.77 1.09
H 1.92 -0.17 2.07
H 1.36 1.17 -0.32
H 1.15 -0.19 -1.41
H -0.20 1.73 -2.25

Bonds of each atom but hydrogen, with their lengths:
N1: C2 1.44, H8 1.01, H9 1.01
C2: N1 1.44, O3 1.42, S4 1.82, C5 1.53
O3: C2 1.42, H10 0.96
S4: C2 1.82, H11 1.34
C5: C2 1.53, C6 1.50, H12 1.09, H13 1.09
C6: C5 1.50, O7 1.21, H14 1.11
O7: C6 1.21

Double bond: C6=O7

SMILES: N[C@@](O)(S)CC=O

32
C14H16O2
O -0.30 -0.19 -1.29
C -0.32 1.01 -1.18
C -0.02 2.01 -2.22
C 0.36 1.72 -3.47
C 0.56 0.41 -4.08
C 1.67 0.28 -5.10
C 0.26 0.28 -5.56
O -0.63 1.64 -0.02
C -0.93 0.77 1.08
C 0.34 0.27 1.75
C 0.00 -0.58 2.94
C -0.32 -1.93 2.77
C -0.68 -2.72 3.85
C -0.74 -2.17 5.13
C -0.44 -0.82 5.31
C -0.07 -0.04 4.22
H -0.12 3.04 -1.91
H 0.55 2.57 -4.13
H 0.36 -0.45 -3.46
H 2.22 -0.65 -5.11
H 2.27 1.17 -5.29
H -0.18 -0.66 -5.89
H -0.12 1.16 -6.07
H -1.51 1.39 1.77
H -1.54 -0.06 0.74
H 0.94 1.13 2.06
H 0.92 -0.30 1.03
H -0.26 -2.36 1.78
H -0.91 -3.76 3.70
H -1.02 -2.78 5.97
H -0.48 -0.39 6.30
H 0.17 1.01 4.37

Bonds of each atom but hydrogen, with their lengths:
O1: C2 1.21
C2: O1 1.21, C3 1.47, O8 1.36
C3: C2 1.47, C4 1.34, H17 1.08
C4: C3 1.34, C5 1.46, H18 1.09
C5: C4 1.46, C6 1.51, C7 1.52, H19 1.08
C6: C5 1.51, C7 1.48, H20 1.08, H21 1.09
C7: C5 1.52, C6 1.48, H22 1.09, H23 1.09
O8: C2 1.36, C9 1.43
C9: O8 1.43, C10 1.52, H24 1.09, H25 1.08
C10: C9 1.52, C11 1.50, H26 1.09, H27 1.09
C11: C10 1.50, C12 1.40, C16 1.39
C12: C11 1.40, C13 1.39, H28 1.08
C13: C12 1.39, C14 1.39, H29 1.08
C14: C13 1.39, C15 1.39, H30 1.08
C15: C14 1.39, C16 1.39, H31 1.08
C16: C11 1.39, C15 1.39, H32 1.09

Double bonds: O1=C2, C3=C4
Aromatic bonds: C11:C12, C11:C16, C12:C13, C13:C14, C14:C15, C15:C16

SMILES: O=C(/C=C\C1CC1)OCCc1ccccc1

29
C8H18OSSi
C 0.19 -1.60 -3.20
S -1.40 -1.14 -2.50
C -0.96 -1.07 -0.74
C -0.03 0.08 -0.34
C -0.58 1.42 -0.86
C -0.25 1.67 -2.31
O 0.85 1.48 -2.77
Si 0.27 0.11 1.52
C 1.55 1.41 1.91
C 0.90 -1.57 2.06
C -1.32 0.50 2.41
H 0.92 -0.80 -3.09
H 0.03 -1.79 -4.26
H 0.55 -2.52 -2.73
H -0.53 -2.03 -0.47
H -1.92 -0.98 -0.23
H 0.95 -0.06 -0.81
H -0.15 2.26 -0.31
H -1.67 1.47 -0.72
H -1.04 2.12 -2.93
H 1.81 1.39 2.97
H 1.20 2.41 1.67
H 2.47 1.24 1.35
H 0.15 -2.35 1.93
H 1.18 -1.55 3.12
H 1.79 -1.86 1.49
H -1.73 1.46 2.10
H -1.16 0.55 3.49
H -2.08 -0.26 2.23

Bonds of each atom but hydrogen, with their lengths:
C1: S2 1.80, H12 1.09, H13 1.09, H14 1.09
S2: C1 1.80, C3 1.82
C3: S2 1.82, C4 1.53, H15 1.09, H16 1.09
C4: C3 1.53, C5 1.54, Si8 1.88, H17 1.10
C5: C4 1.54, C6 1.51, H18 1.09, H19 1.10
C6: C5 1.51, O7 1.21, H20 1.10
O7: C6 1.21
Si8: C4 1.88, C9 1.87, C10 1.87, C11 1.86
C9: Si8 1.87, H21 1.09, H22 1.09, H23 1.09
C10: Si8 1.87, H24 1.09, H25 1.10, H26 1.10
C11: Si8 1.86, H27 1.09, H28 1.09, H29 1.09

Double bond: C6=O7

SMILES: CSC[C@@H](CC=O)[Si](C)(C)C

31
C9H19NOSi
C 1.32 -2.12 2.73
C 2.53 -2.27 2.18
C 2.85 -1.86 0.77
N 3.12 -3.04 0.00
O 1.81 -1.10 0.18
C 1.84 0.26 0.55
C 0.59 0.96 0.10
C -0.45 0.38 -0.50
Si -1.98 1.29 -1.03
C -2.21 1.09 -2.87
C -1.80 3.10 -0.60
C -3.46 0.57 -0.15
H 0.51 -1.66 2.19
H 1.13 -2.46 3.74
H 3.34 -2.73 2.73
H 3.76 -1.25 0.77
H 2.31 -3.64 0.01
H 3.32 -2.79 -0.96
H 2.71 0.75 0.11
H 1.93 0.36 1.64
H 0.59 2.02 0.32
H -0.36 -0.69 -0.69
H -2.30 0.04 -3.14
H -1.37 1.51 -3.42
H -3.12 1.60 -3.21
H -0.95 3.55 -1.12
H -1.66 3.25 0.47
H -2.70 3.65 -0.90
H -4.38 1.08 -0.45
H -3.57 -0.49 -0.37
H -3.36 0.67 0.93

Bonds of each atom but hydrogen, with their lengths:
C1: C2 1.34, H13 1.08, H14 1.08
C2: C1 1.34, C3 1.50, H15 1.08
C3: C2 1.50, N4 1.43, O5 1.42, H16 1.10
N4: C3 1.43, H17 1.01, H18 1.01
O5: C3 1.42, C6 1.41
C6: O5 1.41, C7 1.50, H19 1.09, H20 1.10
C7: C6 1.50, C8 1.33, H21 1.08
C8: C7 1.33, Si9 1.86, H22 1.09
Si9: C8 1.86, C10 1.87, C11 1.87, C12 1.87
C10: Si9 1.87, H23 1.09, H24 1.09, H25 1.10
C11: Si9 1.87, H26 1.09, H27 1.09, H28 1.10
C12: Si9 1.87, H29 1.09, H30 1.09, H31 1.09

Double bonds: C1=C2, C7=C8

SMILES: C=C[C@@H](N)OC/C=C/[Si](C)(C)C

14
C3H7NO3
N -0.50 -0.30 1.88
C 0.59 -0.82 1.06
C 0.16 -0.87 -0.40
C -0.09 0.51 -0.94
O 0.14 1.56 -0.39
O -0.61 0.45 -2.18
O -0.81 1.77 -2.70
H -0.56 0.70 1.76
H -0.31 -0.46 2.86
H 0.80 -1.84 1.38
H 1.52 -0.25 1.14
H 0.93 -1.33 -1.02
H -0.75 -1.45 -0.51
H -0.51 2.31 -1.94

Bonds of each atom but hydrogen, with their lengths:
N1: C2 1.46, H8 1.01, H9 1.01
C2: N1 1.46, C3 1.52, H10 1.09, H11 1.09
C3: C2 1.52, C4 1.50, H12 1.09, H13 1.08
C4: C3 1.50, O5 1.21, O6 1.35
O5: C4 1.21
O6: C4 1.35, O7 1.43
O7: O6 1.43, H14 0.98

Double bond: C4=O5

SMILES: NCCC(=O)OO